# Calculated vibrations (isolated molecules, harmonic)

## CC(=O)OCC#CCOC(C)=O, C8H10O4

Frequencies (harmonic, cm-1): 10, 28, 41, 54, 59, 70, 84, 157, 181, 212, 270, 301, 322, 372, 412, 496, 552, 604, 607, 635, 680, 809, 848, 948, 990, 998, 1015, 1051, 1066, 1072, 1074, 1076, 1188, 1263, 1267, 1284, 1314, 1396, 1399, 1418, 1422, 1480, 1481, 1483, 1488, 1488, 1499, 1803, 1811, 2327, 3067, 3068, 3072, 3087, 3115, 3143, 3144, 3144, 3183, 3184
Zero-point energy: 449.3 kJ/mol
Entropy at 298.15 K (vibrations below 60 cm^-1 counted as 60): 505.8 J/(mol K)
Rotational constants (GHz): 2.320, 0.280, 0.279

## CC(=O)Nc1nsc(C)c1N(C)C1(C)CCCC1, C13H21N3OS

Frequencies (harmonic, cm-1): 25, 38, 58, 80, 86, 100, 112, 127, 172, 175, 192, 199, 217, 244, 258, 276, 307, 313, 317, 359, 365, 389, 403, 419, 480, 531, 544, 573, 592, 610, 643, 673, 730, 732, 745, 772, 811, 833, 834, 873, 897, 907, 938, 953, 958, 993, 1037, 1040, 1048, 1059, 1064, 1066, 1078, 1104, 1142, 1158, 1176, 1202, 1209, 1237, 1254, 1267, 1282, 1292, 1317, 1332, 1341, 1346, 1362, 1369, 1405, 1419, 1423, 1458, 1462, 1482, 1484, 1489, 1491, 1494, 1497, 1501, 1507, 1516, 1519, 1527, 1530, 1547, 1604, 1753, 3002, 3038, 3041, 3052, 3058, 3061, 3066, 3071, 3090, 3094, 3102, 3112, 3116, 3118, 3120, 3126, 3134, 3141, 3150, 3177, 3557
Zero-point energy: 874.3 kJ/mol
Entropy at 298.15 K (vibrations below 60 cm^-1 counted as 60): 585.2 J/(mol K)
Rotational constants (GHz): 0.450, 0.345, 0.231